# Calculated conformers (isolated molecules, atoms numbered as in the SMILES, hydrogens last, ±0.1 kcal/mol)

## CS[C@H]1CC[C@@]2(C)C[C@H](S(N)(=O)=O)[C@H](C#N)[C@@H]2C1

conformer: shape | energy above the lowest (kcal/mol)
1: C1-S2-C3-C4 162°; C8-C9-S10-N11 -58°; C9-S10-N11-H33 -99°; S2 on C3 axial; C7 on C6 axial; C8 on C6 equatorial; C14 on C17 equatorial | 0.00
2: C1-S2-C3-C4 72°; C8-C9-S10-N11 -58°; C9-S10-N11-H33 131°; S2 on C3 axial; C7 on C6 axial; C8 on C6 equatorial; C14 on C17 equatorial | 0.25
3: C1-S2-C3-C4 162°; C8-C9-S10-N11 -171°; C9-S10-N11-H33 -127°; S2 on C3 axial; C7 on C6 axial; C8 on C6 equatorial; C14 on C17 equatorial | 0.39
4: C1-S2-C3-C4 73°; C8-C9-S10-N11 -171°; C9-S10-N11-H33 -127°; S2 on C3 axial; C7 on C6 axial; C8 on C6 equatorial; C14 on C17 equatorial | 0.56
5: C1-S2-C3-C4 165°; C8-C9-S10-N11 66°; C9-S10-N11-H33 112°; S2 on C3 axial; C7 on C6 axial; C8 on C6 equatorial; C14 on C17 equatorial | 2.42

## CS[C@H]1CC[C@]2(C)NO[C@H](NO)[C@@H]12

1: C1-S2-C3-C4 161°; O9-C10-N11-O12 -54°; C10-N11-O12-H28 45°; hydrogen bond O12-H···O9 2.16 Å | 0.00
2: C1-S2-C3-C4 164°; O9-C10-N11-O12 56°; C10-N11-O12-H28 -52°; hydrogen bond O12-H···O9 2.26 Å | 1.16
3: C1-S2-C3-C4 72°; O9-C10-N11-O12 -52°; C10-N11-O12-H28 45°; hydrogen bond O12-H···O9 2.15 Å | 1.40
4: C1-S2-C3-C4 162°; O9-C10-N11-O12 -62°; C10-N11-O12-H28 -127° | 2.40
5: C1-S2-C3-C4 72°; O9-C10-N11-O12 56°; C10-N11-O12-H28 -51°; hydrogen bond O12-H···O9 2.25 Å | 2.95

## CS[C@H]1CC[C@]2(NO)CCO[C@]12C(N)=O

1: C1-S2-C3-C4 -30°; C5-C6-N7-O8 -56°; C6-N7-O8-H25 -129°; O11-C12-C13-N14 -5°; C12-C13-N14-H30 -173°; hydrogen bond N7-H···O15 2.14 Å | 0.00
2: C1-S2-C3-C4 71°; C5-C6-N7-O8 -56°; C6-N7-O8-H25 -130°; O11-C12-C13-N14 -12°; C12-C13-N14-H30 -175°; hydrogen bond N7-H···O15 2.11 Å | 1.15
3: C1-S2-C3-C4 161°; C5-C6-N7-O8 -175°; C6-N7-O8-H25 -76°; O11-C12-C13-N14 -22°; C12-C13-N14-H30 13°; hydrogen bond O8-H···O15 1.83 Å | 1.57